# Reaction enthalpies from bond strengths (calculated, gas phase, 298.15 K, bond dissociation enthalpies in kcal/mol, machine-learned potential, ±0.5 kcal/mol)

CSCC(C)CS(C)(=O)=O + OO -> CS(=O)(=O)CO + CSCC(C)O
Broken: C-C in CSCC(C)CS(C)(=O)=O 91.1, O-O in OO 50.1
Formed: C-O in CS(=O)(=O)CO 97.1, C-O in CSCC(C)O 96.2
ΔH = 141.2 - 193.3 = -52.1 kcal/mol